**Computed enthalpies of isomers (isolated molecules, 298.15 K)**

C10H20N2 (±0.9 kJ/mol)

isomer: enthalpy above the lowest of these (kJ/mol)
- CC(C)(C)[C@]12CCN[C@@H]1CCN2: 99.1
- CC(C)(C)[C@]12CCN[C@H]1CCN2: 0.0

C9H10O2 (±0.9 kJ/mol)

- C=C[C@H]1COC(=O)[C@H]1C#CC: 1.0
- C=C[C@H]1COC(=O)[C@@H]1C#CC: 0.0

C9H13F3N2O4 (±1.2 kJ/mol)

- O=C(O)[C@]1(OCC(F)(F)F)C[C@H]2NCO[C@@H]2CN1: 34.6
- O=C(O)[C@]1(OCC(F)(F)F)C[C@@H]2NCO[C@H]2CN1: 24.1
- O=C(O)[C@]1(OCC(F)(F)F)C[C@H]2NCO[C@H]2CN1: 8.4
- O=C(O)[C@]1(OCC(F)(F)F)C[C@@H]2NCO[C@@H]2CN1: 0.0

C7H14FN (±0.8 kJ/mol)

- CC(C)(C)C/C=N\CF: 19.9
- CC(C)(C)C/C=N/CF: 0.0

C7H14FNO3 (±0.9 kJ/mol)

- OC[C@H]1CC[C@H](F)OC[C@H]1NO: 6.2
- OC[C@H]1CC[C@@H](F)OC[C@@H]1NO: 5.4
- OC[C@H]1CC[C@@H](F)OC[C@H]1NO: 2.0
- OC[C@H]1CC[C@H](F)OC[C@@H]1NO: 0.0

C8H5N3O4 (±3 kJ/mol)

- O=[N+]([O-])c1ccc2c([N+](=O)[O-])c[nH]c2c1: 551.2
- O=[N+]([O-])c1cc2cccc([N+](=O)[O-])c2[nH]1: 550.6
- O=C(O)c1cnc2cn[nH]c2c1C(=O)O: 0.0

C8H5N3O3 (±1 kJ/mol)

- C#Cc1ccnc(C(=O)O/C=N/O)n1: 5.4
- C#Cc1ccnc(C(=O)O/C=N\O)n1: 0.0

C5H8BN3O5 (±3 kJ/mol)

- O=COB(O)N(CO)Cc1ncno1: 97.7
- COC(=O)c1nncn1COB(O)O: 0.0